## Electron affinities of radicals, calculated (isolated molecules, 298.15 K, ±0.6 kcal/mol)

{"radical": "[NH]c1nc(C2CC2)cs1", "anion": "[NH-]c1nc(C2CC2)cs1", "electron_affinity_kcal_per_mol": 44.3}
{"radical": "CC(=O)[C](N)C(=O)NCN(C)C", "anion": "CC(=O)[C-](N)C(=O)NCN(C)C", "electron_affinity_kcal_per_mol": 46.8}
{"radical": "Cc1ccc([CH]C(=O)ON=CO)cc1", "anion": "Cc1ccc([CH-]C(=O)ON=CO)cc1", "electron_affinity_kcal_per_mol": 53.1}
{"radical": "NC[CH]S(=O)(=O)NCCl", "anion": "NC[CH-]S(=O)(=O)NCCl", "electron_affinity_kcal_per_mol": 53.9}
{"radical": "O=C([CH]c1ccc(F)cc1)CC(O)c1cccs1", "anion": "O=C([CH-]c1ccc(F)cc1)CC(O)c1cccs1", "electron_affinity_kcal_per_mol": 55.5}
{"radical": "[CH2]C(=O)C(N)C(=O)NCN(C)C", "anion": "[CH2-]C(=O)C(N)C(=O)NCN(C)C", "electron_affinity_kcal_per_mol": 56.6}
{"radical": "O=C([CH]C(O)c1cccs1)Cc1ccc(F)cc1", "anion": "O=C([CH-]C(O)c1cccs1)Cc1ccc(F)cc1", "electron_affinity_kcal_per_mol": 61.4}
{"radical": "[CH2]C(=O)CC(=O)CC(O)C(F)(F)F", "anion": "[CH2-]C(=O)CC(=O)CC(O)C(F)(F)F", "electron_affinity_kcal_per_mol": 65.8}
{"radical": "[O]C(CC(=O)Cc1ccc(F)cc1)c1cccs1", "anion": "O=C(Cc1ccc(F)cc1)CC([O-])c1cccs1", "electron_affinity_kcal_per_mol": 70.3}
{"radical": "CSC(=O)[CH]C(=O)C(C)(C)C", "anion": "CSC(=O)[CH-]C(=O)C(C)(C)C", "electron_affinity_kcal_per_mol": 70.6}
{"radical": "CC(=O)CC(=O)[CH]C(O)C(F)(F)F", "anion": "CC(=O)CC(=O)[CH-]C(O)C(F)(F)F", "electron_affinity_kcal_per_mol": 71.3}
{"radical": "Cc1ccc(CC(=O)ON=C[O])cc1", "anion": "Cc1ccc(CC(=O)ON=C[O-])cc1", "electron_affinity_kcal_per_mol": 72.2}
{"radical": "CC(=O)C(N)C(=O)[N]CN(C)C", "anion": "CC(=O)C(N)C(=O)[N-]CN(C)C", "electron_affinity_kcal_per_mol": 75.9}
{"radical": "[C]#Cc1cccc(C(=O)c2ncccc2C(C)(C)C)c1", "anion": "[C-]#Cc1cccc(C(=O)c2ncccc2C(C)(C)C)c1", "electron_affinity_kcal_per_mol": 78.2}
{"radical": "CC(=O)[CH]C(=O)CC(O)C(F)(F)F", "anion": "CC(=O)[CH-]C(=O)CC(O)C(F)(F)F", "electron_affinity_kcal_per_mol": 79.1}
{"radical": "CC(=O)CC(=O)CC([O])C(F)(F)F", "anion": "CC(=O)CC(=O)CC([O-])C(F)(F)F", "electron_affinity_kcal_per_mol": 79.7}